Vibrations, calculated (isolated molecules, harmonic)

**O=C(Nc1c[nH]c(O)n1)N[C@@]12CCCCC[C@H]1CCCC2, C15H24N4O2**

Frequencies (harmonic, cm-1): 20, 38, 59, 65, 84, 91, 120, 153, 173, 207, 218, 246, 253, 296, 298, 312, 317, 329, 332, 358, 371, 376, 403, 443, 452, 465, 476, 483, 499, 518, 546, 593, 654, 672, 714, 729, 736, 758, 772, 787, 796, 821, 847, 851, 884, 890, 917, 961, 963, 974, 985, 1007, 1010, 1018, 1035, 1070, 1080, 1090, 1104, 1106, 1110, 1125, 1133, 1147, 1169, 1179, 1208, 1217, 1227, 1237, 1252, 1259, 1277, 1286, 1302, 1307, 1314, 1329, 1352, 1364, 1370, 1373, 1380, 1386, 1388, 1390, 1395, 1399, 1408, 1412, 1482, 1486, 1489, 1492, 1494, 1496, 1507, 1507, 1514, 1532, 1561, 1597, 1636, 1659, 1752, 2992, 3009, 3018, 3019, 3021, 3025, 3026, 3030, 3033, 3036, 3056, 3060, 3070, 3074, 3075, 3081, 3083, 3101, 3112, 3332, 3631, 3647, 3694, 3830
Zero-point energy: 1033.4 kJ/mol
Entropy at 298.15 K (vibrations below 60 cm^-1 counted as 60): 594.8 J/(mol K)
Rotational constants (GHz): 0.577, 0.149, 0.138

**C/N=C(/COC(F)(F)F)N(C)C, C6H11F3N2O**

Frequencies (harmonic, cm-1): 30, 46, 72, 91, 116, 182, 198, 221, 240, 265, 290, 304, 348, 386, 418, 446, 496, 582, 618, 629, 669, 711, 740, 857, 971, 1021, 1060, 1092, 1100, 1117, 1134, 1159, 1169, 1194, 1215, 1242, 1281, 1307, 1311, 1398, 1417, 1439, 1455, 1479, 1489, 1497, 1505, 1512, 1515, 1518, 1538, 1698, 3008, 3011, 3018, 3071, 3081, 3084, 3100, 3111, 3148, 3164, 3176
Zero-point energy: 477.1 kJ/mol
Entropy at 298.15 K (vibrations below 60 cm^-1 counted as 60): 471.6 J/(mol K)
Rotational constants (GHz): 1.454, 0.651, 0.578

**C=CCC(=O)OCC(C)C, C8H14O2**

Frequencies (harmonic, cm-1): 25, 50, 62, 77, 105, 192, 219, 240, 262, 304, 340, 384, 415, 428, 516, 590, 614, 730, 842, 883, 930, 935, 939, 953, 959, 973, 989, 1019, 1047, 1148, 1163, 1202, 1206, 1214, 1250, 1316, 1324, 1343, 1370, 1383, 1408, 1417, 1431, 1453, 1472, 1489, 1497, 1502, 1512, 1519, 1700, 1794, 3029, 3030, 3038, 3052, 3069, 3101, 3103, 3106, 3119, 3123, 3129, 3144, 3180, 3239
Zero-point energy: 547.9 kJ/mol
Entropy at 298.15 K (vibrations below 60 cm^-1 counted as 60): 453.0 J/(mol K)
Rotational constants (GHz): 2.962, 0.572, 0.550

**COC(=O)c1cocc1Cc1ccccc1, C13H12O3**

Frequencies (harmonic, cm-1): 23, 28, 58, 58, 108, 114, 158, 210, 215, 240, 261, 337, 342, 410, 410, 482, 513, 614, 616, 619, 629, 694, 713, 770, 784, 795, 818, 838, 849, 861, 903, 934, 939, 988, 993, 1005, 1019, 1050, 1077, 1100, 1126, 1172, 1186, 1190, 1198, 1208, 1215, 1232, 1239, 1254, 1329, 1333, 1362, 1364, 1440, 1479, 1482, 1488, 1496, 1509, 1534, 1585, 1633, 1635, 1655, 1780, 3054, 3065, 3092, 3147, 3171, 3172, 3179, 3186, 3195, 3207, 3288, 3292
Zero-point energy: 584.7 kJ/mol
Entropy at 298.15 K (vibrations below 60 cm^-1 counted as 60): 501.9 J/(mol K)
Rotational constants (GHz): 1.312, 0.255, 0.231

**C#CCCC(=N)OCO, C6H9NO2**

Frequencies (harmonic, cm-1): 36, 74, 110, 173, 192, 238, 335, 346, 359, 496, 530, 600, 654, 654, 659, 678, 833, 848, 863, 954, 986, 1027, 1077, 1084, 1117, 1148, 1216, 1259, 1312, 1335, 1370, 1411, 1453, 1470, 1477, 1484, 1517, 1703, 2177, 3051, 3060, 3061, 3096, 3108, 3168, 3463, 3538, 3736
Zero-point energy: 386.0 kJ/mol
Entropy at 298.15 K (vibrations below 60 cm^-1 counted as 60): 401.4 J/(mol K)
Rotational constants (GHz): 3.970, 0.806, 0.737

**CS/C=C\[C@@H](O)C(F)F, C5H8F2OS**

Frequencies (harmonic, cm-1): 35, 44, 75, 134, 156, 171, 240, 262, 306, 339, 452, 467, 564, 600, 711, 739, 776, 806, 910, 954, 978, 1000, 1057, 1093, 1122, 1186, 1205, 1275, 1342, 1355, 1363, 1397, 1411, 1444, 1478, 1491, 1661, 2997, 3053, 3101, 3147, 3156, 3166, 3199, 3827
Zero-point energy: 336.4 kJ/mol
Entropy at 298.15 K (vibrations below 60 cm^-1 counted as 60): 428.4 J/(mol K)
Rotational constants (GHz): 2.675, 0.649, 0.616